**Bonds broken and formed, computed (gas phase, 298.15 K, bond dissociation enthalpies in kJ/mol, ±2 kJ/mol)**

c1onc2c1CCCCC2 + chloromethane, CCl -> methane, C + ClC1CCc2conc2CC1; broken H-C in c1onc2c1CCCCC2 410, C-Cl in chloromethane, CCl 350; formed H-C in methane, C 438, C-Cl in ClC1CCc2conc2CC1 354; ΔH 760 - 792 = -32 kJ/mol